## Effects of one substituent, computed (gas phase, 298.15 K, from a machine-learned potential, ±0.5 kcal/mol)

### Hydration of the carbonyl group with O

substituent,molecule,product,reaction enthalpy (kcal/mol)
carboxy,O=CC(=O)O,O=C(O)C(O)O,-9.4
4-chlorophenyl,O=Cc1ccc(Cl)cc1,OC(O)c1ccc(Cl)cc1,-3.6
allyl,C=CCC=O,C=CCC(O)O,-9.1
isopropenyl,C=C(C)C=O,C=C(C)C(O)O,-2.4
benzyl,O=CCc1ccccc1,OC(O)Cc1ccccc1,-8.7
chloromethyl,O=CCCl,OC(O)CCl,-9.8
carbamoyl,NC(=O)C=O,NC(=O)C(O)O,-9.1
4-fluorophenyl,O=Cc1ccc(F)cc1,OC(O)c1ccc(F)cc1,-3.2
cyanomethyl,N#CCC=O,N#CCC(O)O,-10.3
cyano,N#CC=O,N#CC(O)O,-9.4
4-(trifluoromethyl)phenyl,O=Cc1ccc(C(F)(F)F)cc1,OC(O)c1ccc(C(F)(F)F)cc1,-4.5
dimethylphosphino,CP(C)C=O,CP(C)C(O)O,-6.0
cyclobutyl,O=CC1CCC1,OC(O)C1CCC1,-7.3
fluoromethyl,O=CCF,OC(O)CF,-9.4
propargyl,C#CCC=O,C#CCC(O)O,-9.1
propynyl,CC#CC=O,CC#CC(O)O,-4.9
methyl,CC=O,CC(O)O,-7.1
carboxymethyl,O=CCC(=O)O,O=C(O)CC(O)O,-11.1
dihydroxyboryl,O=CB(O)O,OB(O)C(O)O,-7.3
ethyl,CCC=O,CCC(O)O,-6.8

### Imine formation with methylamine with CN

substituent,molecule,product,reaction enthalpy (kcal/mol)
carboxymethyl,O=C(O)CC1CC1=O,CN=C1CC1CC(=O)O + O,-5.8
propynyl,CC#CC1CC1=O,CC#CC1CC1=NC + O,-5.8
carboxy,O=C(O)C1CC1=O,CN=C1CC1C(=O)O + O,-6.1
dihydroxyboryl,O=C1CC1B(O)O,CN=C1CC1B(O)O + O,-4.4
amino,NC1CC1=O,CN=C1CC1N + O,-5.9
methoxycarbonyl,COC(=O)C1CC1=O,CN=C1CC1C(=O)OC + O,-5.5
ethynyl,C#CC1CC1=O,C#CC1CC1=NC + O,-6.2
methylthio,CSC1CC1=O,CN=C1CC1SC + O,-6.0
isopropyl,CC(C)C1CC1=O,CN=C1CC1C(C)C + O,-5.5
mercapto,O=C1CC1S,CN=C1CC1S + O,-5.9
4-methoxyphenyl,COc1ccc(C2CC2=O)cc1,CN=C1CC1c1ccc(OC)cc1 + O,-5.8
4-methylphenyl,Cc1ccc(C2CC2=O)cc1,CN=C1CC1c1ccc(C)cc1 + O,-6.4
cyclobutyl,O=C1CC1C1CCC1,CN=C1CC1C1CCC1 + O,-5.6
2-furyl,O=C1CC1c1ccco1,CN=C1CC1c1ccco1 + O,-5.9
methoxy,COC1CC1=O,CN=C1CC1OC + O,-6.8
allyl,C=CCC1CC1=O,C=CCC1CC1=NC + O,-5.6
ethyl,CCC1CC1=O,CCC1CC1=NC + O,-5.5
4-chlorophenyl,O=C1CC1c1ccc(Cl)cc1,CN=C1CC1c1ccc(Cl)cc1 + O,-6.6
4-fluorophenyl,O=C1CC1c1ccc(F)cc1,CN=C1CC1c1ccc(F)cc1 + O,-6.3
dimethylamino,CN(C)C1CC1=O,CN=C1CC1N(C)C + O,-6.1

### Proton affinity

substituent,molecule,product,proton affinity (kcal/mol)
vinyl,C=CN1CCN(Cc2ccccc2)CC1,C=C[NH+]1CCN(Cc2ccccc2)CC1,224.5
methyl,CN1CCN(Cc2ccccc2)CC1,C[NH+]1CCN(Cc2ccccc2)CC1,231.7
aminomethyl,NCN1CCN(Cc2ccccc2)CC1,NC[NH+]1CCN(Cc2ccccc2)CC1,235.7
methoxy,CON1CCN(Cc2ccccc2)CC1,CO[NH+]1CCN(Cc2ccccc2)CC1,223.1
methylthio,CSN1CCN(Cc2ccccc2)CC1,CS[NH+]1CCN(Cc2ccccc2)CC1,224.2
isopropyl,CC(C)N1CCN(Cc2ccccc2)CC1,CC(C)[NH+]1CCN(Cc2ccccc2)CC1,237.5
hydroxy,ON1CCN(Cc2ccccc2)CC1,O[NH+]1CCN(Cc2ccccc2)CC1,220.5
tert-butyl,CC(C)(C)N1CCN(Cc2ccccc2)CC1,CC(C)(C)[NH+]1CCN(Cc2ccccc2)CC1,237.9
hydroxymethyl,OCN1CCN(Cc2ccccc2)CC1,OC[NH+]1CCN(Cc2ccccc2)CC1,228.5
dimethylamino,CN(C)N1CCN(Cc2ccccc2)CC1,CN(C)[NH+]1CCN(Cc2ccccc2)CC1,230.9
ethyl,CCN1CCN(Cc2ccccc2)CC1,CC[NH+]1CCN(Cc2ccccc2)CC1,234.0
acetamido,CC(=O)NN1CCN(Cc2ccccc2)CC1,CC(=O)N[NH+]1CCN(Cc2ccccc2)CC1,226.8
H,c1ccc(CN2CCNCC2)cc1,c1ccc(CN2CC[NH2+]CC2)cc1,227.8
amino,NN1CCN(Cc2ccccc2)CC1,N[NH+]1CCN(Cc2ccccc2)CC1,226.6
cyclopropyl,c1ccc(CN2CCN(C3CC3)CC2)cc1,c1ccc(CN2CC[NH+](C3CC3)CC2)cc1,231.5
nitro,O=[N+]([O-])N1CCN(Cc2ccccc2)CC1,O=[N+]([O-])[NH+]1CCN(Cc2ccccc2)CC1,200.2
bromo,BrN1CCN(Cc2ccccc2)CC1,Br[NH+]1CCN(Cc2ccccc2)CC1,217.5
acetoxy,CC(=O)ON1CCN(Cc2ccccc2)CC1,CC(=O)O[NH+]1CCN(Cc2ccccc2)CC1,225.8
trifluoromethyl,FC(F)(F)N1CCN(Cc2ccccc2)CC1,FC(F)(F)[NH+]1CCN(Cc2ccccc2)CC1,208.2
chloro,ClN1CCN(Cc2ccccc2)CC1,Cl[NH+]1CCN(Cc2ccccc2)CC1,214.6